Vibrations, calculated (isolated molecules, harmonic):

**OC/C=C/C=N\OC(F)(F)F, C5H6F3NO2**

Frequencies (harmonic, cm-1): 33, 56, 70, 111, 166, 176, 231, 256, 305, 327, 430, 443, 528, 572, 621, 628, 673, 753, 797, 894, 933, 947, 987, 992, 1017, 1130, 1165, 1216, 1246, 1246, 1285, 1300, 1323, 1356, 1392, 1419, 1494, 1665, 1710, 3011, 3078, 3145, 3176, 3225, 3838
Zero-point energy: 3.184 eV
Entropy at 298.15 K (vibrations below 60 cm^-1 counted as 60): 440.0 J/(mol K)
Rotational constants (GHz): 2.471, 0.422, 0.386

**OC/C=C\C=N/OC(F)(F)F, C5H6F3NO2**

Frequencies (harmonic, cm-1): 27, 45, 59, 102, 119, 205, 224, 262, 330, 407, 435, 447, 513, 567, 604, 628, 656, 757, 795, 895, 926, 952, 986, 1014, 1023, 1075, 1149, 1218, 1249, 1257, 1280, 1295, 1339, 1379, 1409, 1444, 1512, 1647, 1700, 3053, 3100, 3168, 3200, 3220, 3836
Zero-point energy: 3.193 eV
Entropy at 298.15 K (vibrations below 60 cm^-1 counted as 60): 441.4 J/(mol K)
Rotational constants (GHz): 3.573, 0.361, 0.354

**CC(C)[C@@]12CCCCC[C@@H]1CCC[C@@H](CN)S2, C15H29NS**

Frequencies (harmonic, cm-1): 43, 83, 104, 116, 134, 152, 168, 193, 210, 219, 234, 246, 262, 267, 293, 296, 304, 330, 347, 356, 366, 404, 411, 427, 438, 487, 509, 526, 566, 592, 644, 715, 750, 791, 797, 832, 845, 862, 868, 896, 907, 912, 924, 934, 959, 970, 972, 986, 994, 1018, 1046, 1050, 1079, 1096, 1100, 1119, 1132, 1138, 1145, 1155, 1181, 1196, 1205, 1208, 1218, 1230, 1242, 1258, 1278, 1295, 1309, 1323, 1328, 1338, 1344, 1358, 1368, 1373, 1377, 1384, 1391, 1394, 1398, 1402, 1403, 1407, 1410, 1419, 1425, 1481, 1485, 1487, 1493, 1494, 1497, 1500, 1502, 1504, 1509, 1513, 1515, 1524, 1667, 3000, 3004, 3017, 3019, 3021, 3023, 3026, 3030, 3034, 3037, 3038, 3041, 3042, 3056, 3057, 3062, 3069, 3075, 3077, 3079, 3082, 3090, 3095, 3103, 3109, 3130, 3132, 3493, 3579
Zero-point energy: 11.591 eV
Entropy at 298.15 K (vibrations below 60 cm^-1 counted as 60): 550.6 J/(mol K)
Rotational constants (GHz): 0.552, 0.350, 0.320